## Reaction enthalpies from bond strengths, computed (isolated molecules, 298.15 K, bond dissociation enthalpies in kcal/mol, machine-learned potential, ±0.6 kcal/mol)

CCNC(=O)c1cccc(OC(C)=O)c1 + CCl -> C + CC(=O)Oc1cccc(C(=O)NC(C)Cl)c1
Broken: H-C in CCNC(=O)c1cccc(OC(C)=O)c1 92.5, C-Cl in CCl 83.6
Formed: H-C in C 104.7, C-Cl in CC(=O)Oc1cccc(C(=O)NC(C)Cl)c1 78.9
ΔH = 176.1 - 183.6 = -7.5 kcal/mol

CCc1cccc(C(=O)NCC(F)(F)F)c1 + Cl -> O=C(NCC(F)(F)F)c1cccc(CCCl)c1 + [H][H]
Broken: C-H in CCc1cccc(C(=O)NCC(F)(F)F)c1 101.9, Cl-H in Cl 103.0
Formed: C-Cl in O=C(NCC(F)(F)F)c1cccc(CCCl)c1 85.5, H-H in [H][H] 104.1
ΔH = 204.9 - 189.6 = 15.3 kcal/mol

CCc1cccc(C(=O)NCC2CC2)c1 + Cl -> CCc1cc(Cl)cc(C(=O)NCC2CC2)c1 + [H][H]
Broken: C-H in CCc1cccc(C(=O)NCC2CC2)c1 112.6, Cl-H in Cl 103.0
Formed: C-Cl in CCc1cc(Cl)cc(C(=O)NCC2CC2)c1 96.8, H-H in [H][H] 104.1
ΔH = 215.6 - 200.9 = 14.7 kcal/mol